## Computed geometry (isolated molecules, Å, at the energy minimum)

52
C18H30N2O2
H 2.958 -2.900 1.233
N -2.086 1.147 1.808
H -0.298 1.629 0.966
C 0.137 -0.077 2.202
C -0.921 -0.199 0.047
C -1.547 0.388 -1.217
H -0.075 -2.814 1.555
H 1.506 -2.962 -2.248
C 1.710 -3.791 -0.273
O 2.658 2.154 -2.502
H -2.564 -0.477 3.125
H -1.415 1.721 3.754
H -1.247 4.397 -0.400
C 1.019 -0.975 1.299
C -0.657 1.344 -2.024
H -2.861 2.545 3.149
H -0.453 -0.713 2.864
H 1.049 -2.428 2.843
H -1.792 -0.449 -1.873
H -3.175 -0.613 1.465
C -1.362 3.346 -0.623
H 2.463 -1.974 -1.147
H -1.509 -1.076 0.333
C -0.802 0.711 1.267
C 0.507 -0.713 -0.144
H 2.026 -4.275 1.785
H 1.881 2.421 -4.846
C 0.930 -2.432 1.757
H 1.416 1.243 -0.218
C 1.975 -3.377 1.167
C -2.963 0.087 2.269
O 0.392 -1.879 -0.957
H -2.489 0.877 -0.962
H -2.109 2.796 -0.065
H 0.614 -0.208 -2.766
H 0.155 3.387 -2.042
C -1.895 2.135 2.855
N 1.343 1.780 -4.293
H -1.274 2.948 2.479
H 2.066 -0.665 1.367
H -1.100 1.405 -3.026
H 0.506 1.385 -4.675
C 1.579 -2.614 -1.216
C 1.679 1.614 -2.983
H 0.787 -4.373 -0.328
H 2.520 -4.435 -0.627
C 0.747 0.714 -2.193
H 0.731 0.580 2.836
C 1.350 0.352 -0.845
H -3.907 0.532 2.580
H 2.378 0.013 -0.973
C -0.583 2.770 -1.538

Structure: C=C[C@@H]1C[C@@H]2[C@@H](N(C)C)C[C@H]3CCCCO[C@]32C[C@@H]1C(N)=O

52
C18H30N2O2
H 4.040 0.726 -0.760
C -3.127 -2.099 -1.586
O -1.046 -0.859 -1.468
C -0.903 1.380 1.213
H 0.281 4.468 1.586
H -1.370 4.033 1.093
H 2.990 1.265 -3.589
C -1.534 -0.919 0.992
H -1.353 -2.370 -2.770
C -0.325 3.686 1.131
O 3.458 -1.556 0.825
H -1.903 1.746 0.919
C 1.326 1.098 -0.083
H 1.654 -1.747 -1.865
H -1.404 -1.933 1.381
H -3.577 -0.589 1.505
H 4.901 -2.570 -0.898
C -0.526 -0.654 -0.153
C 1.928 0.304 -1.243
H -0.165 -0.172 2.509
H -0.608 1.330 -0.951
H 1.304 0.476 -2.124
H -3.506 -1.265 -2.181
H 3.811 -2.295 -2.196
H -1.790 2.898 3.236
H -3.540 -3.016 -2.014
H -0.193 3.536 3.669
H -1.857 0.226 2.825
C 0.719 -1.507 0.067
H -1.187 -2.905 -1.100
H 1.793 0.806 0.859
H 1.543 2.157 -0.218
H 4.703 1.547 -2.952
H 0.015 3.540 0.108
C 3.151 -1.724 -0.341
C -0.709 2.682 3.233
C -1.110 0.114 2.040
C 1.842 -1.220 -0.928
H 0.458 -2.566 0.035
C -3.002 -0.751 0.589
H 1.100 -1.320 1.072
C -3.589 -1.957 -0.142
H -3.333 -2.865 0.413
N -0.194 2.456 1.894
N 3.962 -2.393 -1.210
C -1.619 -2.130 -1.740
H -4.679 -1.885 -0.129
C 3.692 1.211 -2.767
H -0.526 1.817 3.866
C -0.184 0.864 -0.059
C 3.317 0.760 -1.570
H -3.130 0.142 -0.026

Structure: C=C[C@@H]1C[C@@H]2[C@H](N(C)C)C[C@H]3CCCCO[C@]32C[C@@H]1C(N)=O

50
C16H28N2O3S
C -1.020 3.658 -1.872
H 1.829 -2.020 -3.889
H 1.711 2.243 -0.091
H 2.480 -4.049 -0.594
C 0.676 -0.245 1.232
H -0.949 2.973 5.042
H -1.856 0.121 2.761
H -1.532 2.018 -3.208
C -1.607 3.249 4.218
C 0.471 -1.422 0.310
C 1.426 -2.580 0.609
H 2.949 -1.945 -1.601
H -2.941 0.858 3.947
H -2.629 3.299 4.592
H -1.263 0.513 4.386
H -0.652 4.049 0.768
C -1.916 0.839 3.576
C -0.280 3.116 0.374
N 0.554 -4.753 -2.375
H -0.568 -1.745 0.385
H 1.734 3.452 1.301
O -0.786 4.844 -1.717
H -0.951 1.764 -1.065
C 0.400 -4.198 -1.038
C 1.629 -3.369 -0.679
H 1.035 -3.204 1.416
O -0.129 2.219 2.681
H 2.681 -3.479 -3.386
H 0.302 -5.015 -0.323
H -1.013 3.528 -3.989
C -1.575 3.104 -3.161
C 1.811 -2.850 -3.181
H 2.386 -2.174 0.938
C 0.559 -3.687 -3.373
O -0.261 0.756 0.855
C 0.046 2.024 1.331
H 1.693 0.143 1.128
C 1.174 2.761 0.690
H -2.120 2.528 2.261
N -0.836 2.746 -0.882
H -0.329 -3.045 -3.294
H -1.316 4.233 3.858
H 0.512 -0.536 2.274
H -0.202 -5.397 -2.564
H -0.501 -3.571 -0.958
C -1.503 2.222 3.111
S 0.785 -0.939 -1.425
H -2.610 3.423 -3.260
C 1.938 -2.325 -1.754
H 0.565 -4.136 -4.366

Structure: CC(=O)N[C@@H]1C[C@@]1(OC[C@@H]1C[C@H]2CNCC[C@H]2S1)OC(C)C

50
C16H28N2O3S
C -2.713 -1.135 0.046
H 4.149 -2.038 0.081
H 0.494 -3.842 -0.874
C -2.566 0.300 0.419
H -2.003 2.861 2.923
H -3.442 0.184 -1.598
C -0.303 -3.541 -1.553
C 2.629 -0.534 -0.125
S 0.858 0.356 -1.908
H -1.068 -1.143 -1.266
H 5.763 0.105 -2.392
N -1.706 -1.740 -0.758
H -0.278 1.310 1.525
H 5.175 0.673 -0.183
H 2.325 -1.528 -2.025
C 2.441 -0.511 -1.644
N 5.123 -0.302 -0.453
C -0.275 0.745 0.589
C -4.534 1.778 2.999
H 2.977 1.590 0.064
O -1.482 0.984 -0.126
H 4.998 -1.459 -2.161
H -1.925 3.123 1.169
H -3.121 3.987 2.143
C 4.935 -0.400 -1.895
H -4.651 -0.054 -0.232
H 0.071 -2.768 -2.222
C 2.228 0.855 0.363
C 3.600 0.174 -2.364
C -1.482 -3.079 -0.729
H 4.196 -0.815 1.338
O -2.913 0.647 1.706
H -0.599 -4.415 -2.126
H -5.081 2.707 3.155
H 3.577 1.246 -2.157
H -4.155 2.078 0.906
H 3.481 0.059 -3.442
H -3.971 1.551 3.904
C 0.881 1.200 -0.276
H 2.154 0.888 1.452
C -2.593 3.040 2.023
H 1.925 -1.260 0.293
H -0.188 -0.318 0.829
H 0.782 2.268 -0.461
C -3.588 1.912 1.827
C 4.047 -0.966 0.268
C -3.624 -0.074 -0.565
O -2.160 -3.857 -0.079
H -5.248 0.974 2.828
H -3.142 -1.815 0.765

Structure: CC(=O)N[C@@H]1C[C@@]1(OC[C@H]1C[C@@H]2CNCC[C@@H]2S1)OC(C)C

34
C11H13N7O2S
H -2.806 -0.223 -1.735
O -1.137 1.231 1.521
H 1.042 0.947 -1.595
N -1.277 -2.007 -2.471
H 4.546 -1.166 1.341
C -1.937 1.214 -3.083
C 0.064 0.670 1.671
C 0.841 0.518 0.468
H -2.909 1.652 2.351
N 0.648 -2.888 -2.598
N -0.629 -3.046 -2.931
N 2.050 0.012 0.503
C -0.398 -1.181 -1.839
H 1.823 -1.432 -1.543
H -1.193 2.011 -3.080
N 0.485 0.313 2.862
H -0.708 1.767 4.050
H -0.200 1.902 -0.768
C 3.760 -0.952 2.051
H -2.027 0.279 3.102
C 0.238 0.909 -0.853
H -2.890 1.646 -3.389
C -2.063 0.570 -1.710
H -2.377 1.300 -0.964
C 2.502 -0.369 1.723
N 3.940 -1.237 3.316
N -0.816 -0.015 -1.224
C 0.864 -1.734 -1.917
H 1.312 -3.592 -2.864
H -1.647 0.471 -3.824
S 2.601 -0.819 4.216
C 1.721 -0.226 2.868
C -1.952 1.291 2.706
O -1.470 2.186 3.637

Structure: CCN(Cc1nc2cnsc2nc1OCO)c1c[nH]nn1